# Conformers, calculated (isolated molecules, atoms numbered as in the SMILES, hydrogens last, machine-learned potential, ±0.4 kJ/mol)

## C=C[C@@H]1C[C@H](Br)OC1=O

conformer  shape              relative energy (kJ/mol)
1          C1-C2-C3-C4 -129°  0.00
2          C1-C2-C3-C4 -8°    2.08
3          C1-C2-C3-C4 -120°  4.29
4          C1-C2-C3-C4 114°   8.34

16
C=C[C@@H]1C[C@H](Br)OC1=O conformer 1, 0.00 kJ/mol
C 2.301 0.989 0.728
C 1.347 0.157 0.317
C -0.053 0.607 0.012
C -1.153 -0.209 0.696
C -1.580 -1.194 -0.385
Br -0.602 -2.893 -0.248
O -1.303 -0.588 -1.615
C -0.375 0.419 -1.467
O 0.047 1.019 -2.403
H 3.298 0.632 0.936
H 2.109 2.045 0.861
H 1.559 -0.896 0.183
H -0.137 1.671 0.225
H -0.831 -0.704 1.605
H -2.006 0.431 0.924
H -2.621 -1.486 -0.368

16
C=C[C@@H]1C[C@H](Br)OC1=O conformer 2, 2.08 kJ/mol
C 2.198 -0.204 -0.364
C 1.426 0.340 0.571
C 0.002 -0.035 0.887
C -0.720 -1.001 -0.045
C -1.579 -0.086 -0.910
Br -0.701 0.365 -2.604
O -1.802 1.083 -0.169
C -0.870 1.213 0.830
O -0.818 2.183 1.517
H 1.854 -0.985 -1.025
H 3.213 0.139 -0.498
H 1.818 1.134 1.196
H -0.032 -0.377 1.922
H -1.386 -1.642 0.532
H -0.068 -1.633 -0.636
H -2.537 -0.494 -1.205

16
C=C[C@@H]1C[C@H](Br)OC1=O conformer 3, 4.29 kJ/mol
C -1.756 1.993 -0.581
C -1.234 1.016 0.156
C 0.073 0.361 -0.142
C 0.007 -1.145 -0.392
C 1.393 -1.599 0.033
Br 1.405 -3.398 0.744
O 1.819 -0.700 1.039
C 1.060 0.441 1.016
O 1.223 1.322 1.799
H -1.238 2.381 -1.448
H -2.709 2.434 -0.332
H -1.765 0.648 1.026
H 0.555 0.866 -0.984
H -0.739 -1.596 0.260
H -0.216 -1.415 -1.420
H 2.122 -1.609 -0.772

16
C=C[C@@H]1C[C@H](Br)OC1=O conformer 4, 8.34 kJ/mol
C 0.920 -0.711 2.255
C 1.042 0.217 1.309
C 0.612 0.094 -0.121
C -0.525 1.042 -0.514
C -1.127 0.329 -1.709
Br -3.022 0.660 -1.902
O -0.916 -1.054 -1.497
C 0.065 -1.254 -0.560
O 0.395 -2.351 -0.235
H 0.524 -1.693 2.048
H 1.240 -0.496 3.264
H 1.468 1.181 1.563
H 1.474 0.281 -0.773
H -1.255 1.086 0.292
H -0.205 2.051 -0.759
H -0.691 0.616 -2.662

## NN[C@@H]1CCC[C@@H]2CCCC[C@@H]2C1

conformer  shape                                                                         relative energy (kJ/mol)
1          H14-N1-N2-C3 28°; N1-N2-C3-C4 -159°; C6 on C7 equatorial; C13 on C12 axial    0.00
2          H14-N1-N2-C3 -156°; N1-N2-C3-C4 -161°; C6 on C7 equatorial; C13 on C12 axial  2.22
3          H14-N1-N2-C3 -154°; N1-N2-C3-C4 73°; C6 on C7 equatorial; C13 on C12 axial    6.87
4          H14-N1-N2-C3 34°; N1-N2-C3-C4 -53°; C6 on C7 equatorial; C13 on C12 axial     7.87
5          H14-N1-N2-C3 87°; N1-N2-C3-C4 -163°; C6 on C7 axial; C13 on C12 equatorial    9.56

## COc1ccc(-c2cccnc2C(C)C)cc1

conformer  shape                                                      relative energy (kJ/mol)
1          C1-O2-C3-C4 0°; C5-C6-C7-C8 56°; N11-C12-C13-C14 -57°      0.00
2          C1-O2-C3-C4 0°; C5-C6-C7-C8 87°; N11-C12-C13-C14 -55°      2.42
3          C1-O2-C3-C4 -180°; C5-C6-C7-C8 -84°; N11-C12-C13-C14 -72°  2.44
4          C1-O2-C3-C4 1°; C5-C6-C7-C8 -94°; N11-C12-C13-C14 -77°     2.88
5          C1-O2-C3-C4 180°; C5-C6-C7-C8 76°; N11-C12-C13-C14 97°     13.70